Geometry (computed, isolated molecules, Å, at the energy minimum):

48
C20H24N2O2
H -3.86 2.28 0.78
H 3.41 -0.49 2.89
C -5.99 -0.38 0.74
H 6.61 -0.85 0.12
H 5.41 -2.48 -1.27
H 2.17 -1.06 -0.64
C -4.29 1.33 0.50
H -5.73 2.54 2.48
C -2.49 1.02 -1.15
C 4.85 -1.72 -0.73
H 5.95 -2.19 1.02
C -7.71 -0.05 2.38
C 4.47 -0.63 -1.73
H 5.07 0.70 1.10
C -6.13 1.58 2.16
H 3.37 -1.73 1.67
H 3.97 -1.12 -2.58
H 5.61 -0.35 2.38
C -0.48 0.87 -2.60
C 2.48 0.17 1.11
H 3.94 -2.22 -0.39
C 2.34 -0.01 -0.41
C -1.73 0.32 -2.00
O 0.62 1.68 -0.34
O 0.68 0.22 -2.05
C 3.56 0.48 -1.22
C -5.46 0.86 1.14
H 5.38 -0.18 -2.13
H -3.92 -1.29 -1.60
H 3.21 1.04 -2.09
C -7.15 -0.83 1.39
H 1.52 -0.06 1.56
C -3.71 0.57 -0.49
N -5.42 -1.14 -0.24
H -7.58 -1.78 1.11
C 1.12 0.73 -0.88
H -0.41 1.94 -2.43
C 3.55 -0.66 1.82
H 2.66 1.23 1.30
N -7.21 1.15 2.77
H -0.43 0.66 -3.67
H -2.16 2.02 -0.89
H 4.12 1.20 -0.62
C -4.34 -0.67 -0.81
H -1.98 -0.71 -2.26
H -8.60 -0.37 2.90
C 5.01 -0.33 1.47
C 5.68 -1.29 0.47

Structure: O=C(OC/C=C/c1cnc2ccncc2c1)C1CCCCCCC1